Conformers (computed, isolated molecules, atoms numbered as in the SMILES, hydrogens last, from a machine-learned potential, ±0.4 kJ/mol)

Cl[C@@]12CCN[C@@H]1CCOC2

conformer: shape, ΔE (kJ/mol)
1: Cl1 on C2 equatorial; C3 on C2 axial; N5 on C6 equatorial, 0.00
2: Cl1 on C2 axial; C3 on C2 equatorial; N5 on C6 axial, 7.43
3: differs in other angles, 22.47

Cl[C@@]12CCN[C@H]1CCOC2

1: Cl1 on C2 axial; C3 on C2 equatorial; N5 on C6 equatorial, 0.00
2: Cl1 on C2 axial; C3 on C2 equatorial; N5 on C6 equatorial, 11.23
3: differs in other angles, 17.69
4: differs in other angles, 28.03

Cl[C@@]12CCO[C@@H]1[C@@H]1CCCC[C@@H]1C2

1: C6 on C7 equatorial; C13 on C12 axial, 0.00
2: C6 on C7 equatorial; C13 on C12 axial, 4.04
3: differs in other angles, 14.41

Cl[C@@]12CCO[C@@H]1[C@@H]1CCCC[C@H]1C2

1: C6 on C7 equatorial; C13 on C12 equatorial, 0.00
2: C6 on C7 equatorial; C13 on C12 equatorial, 7.86
3: differs in other angles, 23.53

Cl[C@@]12CCO[C@H]1[C@@H]1CCCC[C@H]1C2

1: C6 on C7 equatorial; C13 on C12 equatorial, 0.00
2: differs in other angles, 18.91

Cl[C@@H]1C[C@@H]1C#CN1SC[C@H]2SCNC[C@H]21

1: C9 on C10 axial; N7 on C15 equatorial, 0.00
2: C9 on C10 axial; N7 on C15 equatorial, 5.03
3: differs in other angles, 14.95
4: differs in other angles, 19.18
5: C9 on C10 equatorial; N7 on C15 axial, 32.18